Distorted molecules, calculated forces (kJ/mol/Å, ±0.9) and positions (Å). Atoms in the order of the SMILES, hydrogens last

## CC(=O)CCNC(C)=O

Energy above the relaxed shape: 137.9 kJ/mol

20
forces, positions
C -0.5 113.9 -50.5 -1.843 1.635 -1.789
C -144.9 -193.3 -34.1 -0.685 1.502 -0.821
O -18.1 30.8 39.2 0.455 1.791 -1.102
C 339.7 597.6 233.7 -1.132 0.732 0.451
C -370.0 -393.5 106.8 0.214 0.643 1.345
N 40.1 80.3 37.5 1.088 -0.320 0.755
C 302.0 162.8 -210.1 0.903 -1.640 0.841
C 195.8 254.7 -255.5 1.875 -2.517 0.123
O -433.4 -285.5 314.3 0.037 -2.052 1.491
H 82.2 -83.2 -62.7 -2.707 2.177 -1.296
H -41.5 -21.6 32.4 -1.478 2.214 -2.657
H -4.3 59.4 42.8 -2.127 0.624 -2.148
H -110.6 -190.3 -28.2 -1.617 -0.156 0.289
H 46.3 -188.1 -113.1 -1.747 1.558 1.037
H 50.3 111.6 7.4 0.677 1.567 1.512
H 84.1 136.1 -142.2 -0.154 0.115 2.327
H 147.2 80.9 -148.0 1.714 0.004 0.102
H -146.2 -98.0 188.0 2.595 -1.935 -0.649
H 76.6 -68.1 97.5 2.489 -3.028 0.801
H -94.9 -106.4 -55.1 1.391 -3.203 -0.503

## O=C(O)[C@@H]1C=C(B(O)O)C1

Energy above the relaxed shape: 472.6 kJ/mol

17
forces, positions
O 277.0 -101.9 -327.6 2.643 -0.667 0.535
C -128.6 157.2 482.5 1.772 -0.520 1.265
O -1218.9 -96.7 -294.4 2.158 0.001 2.643
C 43.0 -319.2 445.4 0.279 -0.618 0.986
C 682.6 -506.2 175.6 -0.218 -1.107 -0.359
C -300.5 598.7 -324.8 -0.730 0.021 -0.547
B -28.8 38.2 -86.2 -1.419 0.435 -1.884
O -228.4 539.1 33.7 -1.377 -0.218 -3.091
O -7.7 271.6 480.0 -2.145 1.558 -1.946
C 301.9 -41.5 -383.4 -0.361 0.781 0.837
H 986.1 -11.3 50.1 2.986 0.009 2.749
H 172.1 199.2 -173.9 -0.278 -1.318 1.869
H -251.6 132.4 91.4 0.446 -1.900 -0.952
H 271.4 -601.1 25.7 -1.035 -1.009 -3.010
H -57.2 -131.1 -444.9 -2.061 1.962 -0.902
H -303.4 -284.0 35.2 0.477 1.762 0.784
H -209.2 156.6 215.8 -1.234 0.668 1.346

## NC[C@@H]1C=C(c2ccc(N)cc2)C1

Energy above the relaxed shape: 133.9 kJ/mol

27
forces, positions
N 20.2 -217.0 -10.5 0.965 3.262 -3.402
C -104.2 131.9 -64.9 1.273 2.868 -2.007
C -127.8 17.7 120.4 0.071 2.464 -1.167
C -233.1 -240.8 -449.8 0.445 1.874 0.247
C 136.5 336.2 337.6 -0.056 0.620 -0.143
C -205.6 -325.9 -268.1 -0.136 -0.543 0.645
C 132.3 88.5 270.2 -0.839 -1.675 0.066
C 56.1 -70.8 106.7 -1.006 -2.831 0.792
C 157.3 305.9 -15.5 -0.444 -3.045 2.077
N 20.6 3.2 44.9 -0.526 -4.236 2.755
C -280.6 -249.3 -204.7 0.347 -1.913 2.621
C 229.4 150.5 378.6 0.389 -0.747 1.867
C 265.3 154.1 -97.2 -0.566 0.972 -1.458
H 19.2 92.6 -18.5 0.526 2.409 -3.792
H -44.3 37.7 23.5 0.287 3.993 -3.460
H 20.5 -8.4 58.1 1.754 3.753 -1.605
H 37.4 -34.7 3.7 1.978 2.057 -2.042
H 168.8 -147.8 -28.2 -0.774 3.297 -1.115
H 100.7 79.3 178.9 0.898 2.267 1.077
H -67.3 36.5 -175.1 -1.285 -1.640 -0.865
H -44.3 -47.5 -38.4 -1.537 -3.650 0.365
H -14.3 -3.6 -53.4 -0.385 -4.190 3.761
H -31.1 -34.4 4.4 -1.286 -4.816 2.476
H 70.4 48.7 58.0 0.643 -2.059 3.630
H -69.9 -102.3 -100.3 0.922 0.112 2.406
H -109.6 47.3 -16.3 0.053 0.409 -2.200
H -102.5 -47.7 -44.1 -1.611 1.050 -1.586

## C[C@@H](CCCl)OC(=O)C[N+](=O)[O-]

Energy above the relaxed shape: 172.5 kJ/mol

22
forces, positions
C 16.3 461.3 -59.5 -2.188 0.604 0.068
C 210.5 -169.6 -119.0 -0.764 0.926 -0.307
C -482.8 -30.9 135.9 -0.156 2.262 0.136
C 374.7 -202.4 -49.7 1.219 2.445 -0.115
Cl -11.4 -23.4 -20.7 1.665 2.454 -1.849
O -154.5 387.5 -89.8 0.119 -0.201 0.374
C 280.1 -258.5 504.3 0.075 -1.296 -0.295
O -186.0 -29.6 -337.7 -0.468 -1.696 -1.230
C 11.0 -92.3 -296.1 0.973 -2.217 0.672
N -358.2 -174.6 144.8 0.991 -3.596 0.089
O 365.4 188.5 -181.8 -0.034 -4.324 0.561
O -78.3 15.5 96.9 1.778 -3.908 -0.790
H -49.5 -151.0 -30.9 -2.509 -0.317 -0.288
H 51.2 -169.0 112.1 -2.754 1.464 -0.509
H -26.7 -48.9 -31.6 -2.303 0.814 1.140
H -69.4 36.3 181.3 -0.519 0.755 -1.431
H 17.3 -15.4 -104.1 -0.332 2.379 1.251
H 87.3 -60.0 38.0 -0.825 3.042 -0.343
H 48.3 185.0 85.4 1.579 3.358 0.204
H -102.5 90.5 -79.5 1.878 1.657 0.392
H -57.3 7.1 79.3 0.706 -2.270 1.690
H 114.7 54.0 22.4 1.960 -1.878 0.511

## CC(=O)OC(O)(O)CC(C)C

Energy above the relaxed shape: 503.3 kJ/mol

25
forces, positions
C 144.2 157.9 841.7 3.254 -2.005 1.361
C 22.4 285.5 -279.2 2.532 -0.778 1.156
O -305.9 -461.1 56.8 3.089 0.404 1.129
O 425.4 349.6 203.6 1.199 -1.112 0.668
C -524.8 -260.8 -419.7 0.603 0.176 0.307
O 296.4 -39.9 -56.2 0.313 1.037 1.332
O 342.4 79.7 317.2 1.201 0.750 -0.865
C -163.1 905.4 1890.3 -0.822 -0.470 -0.250
C -19.3 -57.0 -254.5 -1.865 0.690 -0.339
C 41.8 -6.6 76.2 -1.548 1.664 -1.539
C -208.2 -63.0 292.7 -3.161 -0.017 -0.747
H 61.5 137.5 -75.8 2.670 -2.632 2.162
H 14.6 -372.7 -518.1 3.254 -2.728 0.734
H -162.3 14.5 -130.6 4.280 -1.890 1.891
H -89.8 79.9 119.7 1.261 1.311 1.416
H -325.2 -131.5 -137.5 2.160 1.126 -0.511
H 231.4 -702.9 -1478.9 -0.703 -0.777 -1.029
H 63.1 54.9 -268.5 -1.150 -1.088 0.719
H -7.4 -64.6 -14.5 -1.956 1.313 0.562
H -39.3 97.0 116.6 -1.307 1.070 -2.485
H 84.2 -76.4 -19.3 -2.419 2.367 -1.660
H -54.4 -25.0 -79.1 -0.664 2.253 -1.202
H 44.9 -1.3 -19.2 -4.021 0.677 -0.794
H 52.9 6.7 16.2 -3.177 -0.586 -1.680
H 74.1 93.9 -179.9 -3.508 -0.724 0.142

## COP(=O)(OC)O[C@@H]1C[C@H](N)CO1

Energy above the relaxed shape: 72.8 kJ/mol

27
forces, positions
C 2.8 -5.5 10.0 -0.770 -1.896 -1.953
O 56.3 116.1 -67.0 0.306 -1.816 -1.004
P -89.7 -618.7 1216.5 1.214 -0.466 -1.075
O 98.1 452.4 -891.3 1.345 0.136 -2.267
O -89.1 72.8 -120.1 2.498 -1.039 -0.258
C -7.9 6.9 8.8 3.337 -1.945 -0.986
O 28.3 -10.7 -143.8 0.656 0.401 0.189
C 17.4 -15.1 20.6 -0.247 1.478 -0.143
C -2.3 6.2 -4.0 -0.413 2.326 1.097
C 2.4 -2.1 -0.4 -1.438 1.529 1.907
N 1.5 1.3 -2.7 -0.767 0.633 2.839
C -0.7 -2.4 0.5 -2.263 0.858 0.790
O -9.5 1.5 -5.0 -1.512 0.978 -0.432
H -2.8 0.1 -4.4 -1.143 -2.913 -1.900
H -5.8 -4.1 -7.4 -0.402 -1.675 -2.951
H -3.2 -1.2 -1.5 -1.553 -1.189 -1.687
H 2.7 -1.1 -2.5 4.231 -2.080 -0.388
H 0.1 -3.6 -1.8 2.829 -2.898 -1.116
H 8.3 -4.4 -4.7 3.595 -1.524 -1.955
H -5.4 10.4 -1.3 0.133 1.975 -1.031
H -0.6 0.4 2.2 -0.824 3.288 0.794
H 0.4 -0.8 0.4 0.515 2.478 1.638
H -0.8 0.5 0.0 -2.073 2.192 2.492
H -1.7 -1.1 1.3 -1.442 0.061 3.328
H 0.4 0.7 -1.6 -0.148 0.008 2.336
H 0.2 0.0 0.0 -3.222 1.349 0.626
H 0.8 1.5 -0.7 -2.432 -0.198 1.009